Bonds broken and formed (calculated, gas phase, 298.15 K, bond dissociation enthalpies in kcal/mol, machine-learned potential, ±0.5 kcal/mol):

Fc1cscn1 + C (methane) -> Cc1scnc1F + [H][H] (hydrogen); broken C-H in Fc1cscn1 120.9, C-H in C (methane) 104.7; formed C-C in Cc1scnc1F 111.9, H-H in [H][H] (hydrogen) 104.1; ΔH 225.6 - 216.0 = 9.6 kcal/mol

C=CC=CCCN + CCl (chloromethane) -> CCCN + C=CC=CCl; broken C-C in C=CC=CCCN 102.6, C-Cl in CCl (chloromethane) 83.6; formed C-C in CCCN 89.7, C-Cl in C=CC=CCl 95.9; ΔH 186.2 - 185.6 = 0.6 kcal/mol

CC(=O)OC(N)C(=O)OCF + CCl (chloromethane) -> COC(=O)C(N)OC(C)=O + FCCl; broken O-C in CC(=O)OC(N)C(=O)OCF 93.4, C-Cl in CCl (chloromethane) 83.6; formed O-C in COC(=O)C(N)OC(C)=O 88.6, C-Cl in FCCl 84.9; ΔH 177.0 - 173.5 = 3.5 kcal/mol

CC(=O)c1cc([N+](=O)[O-])on1 + S (hydrogen sulfide) -> CC(=O)S + O=[N+]([O-])c1ccno1; broken C-C in CC(=O)c1cc([N+](=O)[O-])on1 101.8, S-H in S (hydrogen sulfide) 90.9; formed C-S in CC(=O)S 74.1, C-H in O=[N+]([O-])c1ccno1 117.9; ΔH 192.7 - 192.0 = 0.7 kcal/mol